Proton affinities (computed, gas phase, 298.15 K, from a machine-learned potential, ±0.5 kcal/mol):

**CSc1ccnc(C(N)=O)n1**

ion formed: atom, proton affinity (kcal/mol)
CSc1cc[nH+]c(C(N)=O)n1: N, 225.9
CSc1ccnc(C(N)=O)[nH+]1: N, 223.0
CSc1ccnc(C(N)=[OH+])n1: O, 220.4
C[SH+]c1ccnc(C(N)=O)n1: S, 189.3

**CSc1nccc(-c2ccccc2)n1**

CSc1nc(-c2ccccc2)cc[nH+]1: N, 225.6
CSc1nccc(-c2ccccc2)[nH+]1: N, 224.9
C[SH+]c1nccc(-c2ccccc2)n1: S, 199.8

**CSc1nccc(C(C)(C)C)n1**

CSc1nccc(C(C)(C)C)[nH+]1: N, 225.1
CSc1nc(C(C)(C)C)cc[nH+]1: N, 224.2
C[SH+]c1nccc(C(C)(C)C)n1: S, 199.5